# Exchange of bromine for amino with N by substituent, computed (gas phase, 298.15 K, from a machine-learned potential, ±3 kJ/mol)

substituent: molecule; product; reaction enthalpy (kJ/mol)
hydroxy: CC(C)(C)CC(O)Br; CC(C)(C)CC(N)O + Br; 8
formyl: CC(C)(C)CC(Br)C=O; CC(C)(C)CC(N)C=O + Br; 14
2-hydroxyethyl: CC(C)(C)CC(Br)CCO; CC(C)(C)CC(N)CCO + Br; 17
2-thienyl: CC(C)(C)CC(Br)c1cccs1; CC(C)(C)CC(N)c1cccs1 + Br; 19
4-cyanophenyl: CC(C)(C)CC(Br)c1ccc(C#N)cc1; CC(C)(C)CC(N)c1ccc(C#N)cc1 + Br; 20
4-chlorophenyl: CC(C)(C)CC(Br)c1ccc(Cl)cc1; CC(C)(C)CC(N)c1ccc(Cl)cc1 + Br; 21
H: CC(C)(C)CCBr; CC(C)(C)CCN + Br; 26
isopropyl: CC(C)C(Br)CC(C)(C)C; CC(C)C(N)CC(C)(C)C + Br; 27
dimethylamino: CN(C)C(Br)CC(C)(C)C; CN(C)C(N)CC(C)(C)C + Br; 43